**Conformers, computed (isolated molecules, atoms numbered as in the SMILES, hydrogens last, machine-learned potential, ±0.1 kcal/mol)**

**C[C@@H]1CC[C@@H](C=O)CC1**

conformer	shape	relative energy (kcal/mol)
1	C4-C5-C6-O7 125°; C1 on C2 equatorial; C6 on C5 equatorial	0.00
2	C4-C5-C6-O7 126°	5.96
3	C4-C5-C6-O7 -128°	6.82

**O=S(=O)(N[C@H]1O[C@H]2CCC[C@H]12)c1ccccc1**

conformer	shape	relative energy (kcal/mol)
1	O1-S2-N4-C5 42°; S2-N4-C5-O6 85°; O1-S2-C12-C13 -29°	0.00
2	O1-S2-N4-C5 44°; S2-N4-C5-O6 85°; O1-S2-C12-C13 -22°	0.03
3	O1-S2-N4-C5 43°; S2-N4-C5-O6 88°; O1-S2-C12-C13 -30°	0.04
4	O1-S2-N4-C5 -58°; S2-N4-C5-O6 -70°; O1-S2-C12-C13 5°	2.30

**O=S(=O)(N[C@H]1O[C@H]2CCC[C@@H]12)c1ccccc1**

conformer	shape	relative energy (kcal/mol)
1	O1-S2-N4-C5 -179°; S2-N4-C5-O6 157°; O1-S2-C12-C13 -22°	0.00
2	O1-S2-N4-C5 29°; S2-N4-C5-O6 164°; O1-S2-C12-C13 -3°	0.75
3	O1-S2-N4-C5 178°; S2-N4-C5-O6 88°; O1-S2-C12-C13 23°	2.59
4	O1-S2-N4-C5 160°; S2-N4-C5-O6 173°; O1-S2-C12-C13 -143°	4.80

**O=S(=O)(N[C@H]1O[C@@H]2CCC[C@H]21)c1ccccc1**

conformer	shape	relative energy (kcal/mol)
1	O1-S2-N4-C5 173°; S2-N4-C5-O6 81°; O1-S2-C12-C13 -162°	0.00
2	O1-S2-N4-C5 -174°; S2-N4-C5-O6 -179°; O1-S2-C12-C13 25°	1.10
3	O1-S2-N4-C5 -155°; S2-N4-C5-O6 173°; O1-S2-C12-C13 -45°	1.11